# Reaction thermochemistry, calculated (isolated molecules, 298.15 K, ±0.7 kcal/mol)

reaction,ΔH (kcal/mol)
CB(C)CC(C)(C)C + ClCl → CB(CCl)CC(C)(C)C + Cl,-27.4
CB(C)CC(C)(C)C + C → CC(C)C + CCB(C)C,3.4
CB(C)CC(C)(C)C + ClCl → CB(C)C(Cl)C(C)(C)C + Cl,-30.6
COCOC(=O)C(O)C(F)(F)F + C → COCOC(C)=O + OCC(F)(F)F,2.0
COCOC(=O)C(O)C(F)(F)F + ClCl → COC(Cl)OC(=O)C(O)C(F)(F)F + Cl,-29.7
COCOC(=O)C(O)C(F)(F)F + ClCl → COCOC(=O)C(O)(Cl)C(F)(F)F + Cl,-26.5
COCOC(=O)C(O)C(F)(F)F + O → COCO + O=C(O)C(O)C(F)(F)F,2.4
O=C(OCO)c1cccc(O)c1 + C → Cc1cccc(O)c1 + O=COCO,10.6
O=C(OCO)c1cccc(O)c1 + ClCl → O=C(OCO)c1cc(O)ccc1Cl + Cl,-23.3
O=C(OCO)c1cccc(O)c1 + O[N+](=O)[O-] → O=C(OCO)c1cccc(O)c1[N+](=O)[O-] + O,-25.1
O=C(OCO)c1cccc(O)c1 + O[N+](=O)[O-] → O=C(OCO)c1ccc([N+](=O)[O-])c(O)c1 + O,-31.7
COCC(O)C(C)O + ClCl → COCC(O)C(O)CCl + Cl,-27.8
COCC(O)C(C)O → C=CC(O)COC + O,14.9
COCC(O)C(C)O + ClCl → COC(Cl)C(O)C(C)O + Cl,-32.2
COCC(O)C(C)O → COCC(O)C(C)=O + [H][H],15.8